Computed tautomeric equilibria (isolated molecules, 298.15 K, from a machine-learned potential, ±1.5 kJ/mol)

{"tautomer_a": "CC(=O)OCN=[N+]=[N-]", "tautomer_b": "C=C(O)OCN=[N+]=[N-]", "delta_h_a_to_b_kj_per_mol": 110.2, "delta_g_a_to_b_kj_per_mol": 112.1}
{"tautomer_a": "[N-]=[N+]=NCC(N)=O", "tautomer_b": "[N-]=[N+]=NCC(=N)O", "delta_h_a_to_b_kj_per_mol": 50.7, "delta_g_a_to_b_kj_per_mol": 53.0}
{"tautomer_a": "[N-]=[N+]=NCC(N)=O", "tautomer_b": "[N-]=[N+]=NC=C(N)O", "delta_h_a_to_b_kj_per_mol": 85.4, "delta_g_a_to_b_kj_per_mol": 86.6}
{"tautomer_a": "[N-]=[N+]=NCC=O", "tautomer_b": "[N-]=[N+]=NC=CO", "delta_h_a_to_b_kj_per_mol": 11.1, "delta_g_a_to_b_kj_per_mol": 10.9}
{"tautomer_a": "[N-]=[N+]=NCCC(=O)O", "tautomer_b": "[N-]=[N+]=NCC=C(O)O", "delta_h_a_to_b_kj_per_mol": 97.5, "delta_g_a_to_b_kj_per_mol": 96.5}
{"tautomer_a": "C#CCNC(=O)NC", "tautomer_b": "C#CCN=C(O)NC", "delta_h_a_to_b_kj_per_mol": 61.0, "delta_g_a_to_b_kj_per_mol": 63.6}
{"tautomer_a": "C#CCNC(=O)NC", "tautomer_b": "C#CCNC(O)=NC", "delta_h_a_to_b_kj_per_mol": 70.2, "delta_g_a_to_b_kj_per_mol": 70.8}
{"tautomer_a": "C#CCNC(=O)NCN", "tautomer_b": "C#CCN=C(O)NCN", "delta_h_a_to_b_kj_per_mol": 62.4, "delta_g_a_to_b_kj_per_mol": 64.0}
{"tautomer_a": "C#CCNC(=O)NCN", "tautomer_b": "C#CCNC(O)=NCN", "delta_h_a_to_b_kj_per_mol": 55.0, "delta_g_a_to_b_kj_per_mol": 58.1}